Geometry, computed (gas phase, Å, at the energy minimum)

CO[C@@H]1C[C@@H]2CCN[C@]2(C(=O)N[C@@H]2NCO[C@H]3CCCN[C@@H]23)N1, C15H27N5O3

50
CO[C@@H]1C[C@@H]2CCN[C@]2(C(=O)N[C@@H]2NCO[C@H]3CCCN[C@@H]23)N1
H 4.6185 4.0600 -2.0068
C 3.8625 3.3021 -2.1908
H 2.8447 3.2241 1.1613
H -2.8481 -2.5628 3.3812
C -0.8881 -1.7066 -0.8621
C -3.1108 -2.4771 -0.0104
N -1.2559 -2.1105 -2.2139
H 0.7476 3.9662 0.0029
C 3.1823 1.1977 1.7902
C 1.1849 1.9272 0.6906
C -2.5715 -2.7199 -2.2489
H -2.5920 -0.2518 3.0405
H -4.1434 -2.1151 -0.1049
C -3.3169 -2.2234 2.4575
H 1.2877 3.0460 -2.4866
O 2.8433 3.4909 -1.2373
O -2.8713 -3.4158 -1.0569
N -1.7638 -0.7139 1.1896
N 3.2021 0.6235 0.4349
H -0.9549 -1.2084 1.5528
C -2.1397 -1.2642 -0.1088
H 3.4046 -0.3664 0.5002
H 2.6319 0.9681 -2.0517
C -2.8731 -0.7827 2.1323
H -3.3294 -1.9472 -2.4095
C 1.6764 2.7299 -1.5127
C 0.7147 2.9402 -0.3562
H 2.7484 0.4976 2.5108
H -2.6201 -0.4649 -0.6843
H -0.5673 -2.7694 -2.5506
C 2.2901 2.4167 1.6340
C 1.8721 0.7978 -0.1366
H -3.5362 -4.0815 1.3395
N 1.8433 1.2950 -1.5113
H 4.3266 2.3173 -2.0932
H -4.3959 -2.2457 2.6214
H 4.1930 1.4498 2.1086
C -2.9357 -3.1734 1.3186
H -3.7035 -0.2284 1.6882
H 1.8913 2.7666 2.5845
H -0.4308 -2.5210 -0.2937
O 1.2427 -1.2685 0.9238
H 0.0577 0.0159 -1.6867
C 1.0565 -0.4950 -0.0108
H -0.2987 2.7127 -0.6857
H -1.8909 -3.4779 1.4103
H -2.6148 -3.4316 -3.0681
H 3.4773 3.4226 -3.2093
N 0.1035 -0.6638 -0.9436
H 0.3486 1.5190 1.2575

Rotational constants (GHz): 0.529, 0.149, 0.134

O/N=C/c1cnc(Nc2ccccc2)c2ncccc12, C15H12N4O

32
O/N=C/c1cnc(Nc2ccccc2)c2ncccc12
C 1.9827 0.4223 -0.9684
H -5.2016 1.2211 2.8206
H -3.0854 2.0093 1.8482
H -2.0411 -2.0079 0.8058
C 0.9831 -1.7423 -0.7211
H 3.8486 1.0036 -1.8783
H 3.5041 3.4245 -1.3908
H -1.1458 1.6033 0.8118
C -4.5180 0.5077 2.3823
C 1.6026 3.0927 -0.4342
C -4.8319 -0.8485 2.3675
N 4.1792 -1.1821 -2.2990
H 1.4327 4.1384 -0.2124
N -0.1171 -1.2725 -0.0885
N -1.2488 0.6006 0.7384
C 2.9659 1.3543 -1.3684
C 3.1217 -1.7258 -1.8255
C -2.4231 0.0505 1.2624
C -0.1926 0.0248 0.1162
C -2.7329 -1.3108 1.2446
N 0.6641 2.2503 -0.0494
H -5.7604 -1.1994 2.7937
O 5.0122 -2.1719 -2.8461
C -3.3264 0.9537 1.8354
H 5.7598 -1.6633 -3.1666
H -4.1662 -2.7982 1.7787
C 0.8514 0.9385 -0.3121
H 3.0063 -2.8056 -1.9008
H 0.9974 -2.8163 -0.8649
C 2.7710 2.6870 -1.0983
C 2.0437 -0.9959 -1.1784
C -3.9353 -1.7422 1.7977

Rotational constants (GHz): 0.753, 0.174, 0.141

O/N=C\c1cnc(Nc2ccccc2)c2ncccc12, C15H12N4O

32
O/N=C\c1cnc(Nc2ccccc2)c2ncccc12
H -0.4654 -4.2151 0.9117
H 3.5666 3.9340 -0.0048
H 1.6245 -1.1097 0.4393
N -0.1663 -2.2305 0.5229
C 2.4644 2.1102 0.1039
H 5.9118 0.3867 0.4713
H -2.9426 -4.1032 0.7243
C -2.9463 -2.0172 0.2505
C -0.7507 -1.0469 0.2275
H -2.0359 2.4611 -0.4762
O -4.2806 -0.8403 -2.0113
H -4.0180 -1.9344 0.1531
C 4.9534 0.8760 0.3695
C 3.6370 2.8605 0.1015
C -1.6996 1.4489 -0.2856
N -0.3601 1.3183 -0.1234
C 4.8816 2.2595 0.2326
C -2.1341 -0.8791 0.0535
C 2.5422 0.7229 0.2411
C 3.7965 0.1148 0.3733
C -0.9515 -3.2767 0.6775
H 5.7821 2.8560 0.2277
N 1.4363 -0.1320 0.2663
C -4.0331 0.7589 -0.4837
C -2.3524 -3.2130 0.5639
C 0.1118 0.1116 0.1078
H -4.4596 1.6071 0.0385
H -4.9901 -1.0913 -2.6070
H 1.5028 2.5812 -0.0006
H 3.8553 -0.9615 0.4765
C -2.6180 0.4308 -0.2493
N -4.8620 0.2121 -1.2924

Rotational constants (GHz): 0.776, 0.185, 0.154

S[C@@H]1CC[C@@H](Oc2ccccc2)C1, C11H14OS

27
S[C@@H]1CC[C@@H](Oc2ccccc2)C1
C -0.6255 -0.3763 -2.6513
C 1.5342 -1.1064 3.3506
C 0.5501 0.6001 -2.6982
H -0.3533 -1.3709 -2.9965
O 0.7093 0.5221 0.2331
C 1.6434 -0.4784 2.1213
H -0.1691 1.6839 -4.6686
H -1.6648 -0.0757 1.4463
C -0.7626 -0.3511 1.9703
C -1.0966 -0.3472 -1.1835
H -0.7848 -1.2383 -0.6420
C -0.4287 0.8926 -0.5467
H -1.8349 -1.1789 3.6253
C 0.1202 1.6882 -1.7203
H 0.9229 2.3591 -1.4253
H -1.4131 -0.0050 -3.3096
H -0.6843 2.2762 -2.1688
S 1.0238 1.1684 -4.3454
H -1.1089 1.4783 0.0737
C -0.8562 -0.9834 3.2102
H 1.4502 0.1169 -2.3142
H -2.1822 -0.2894 -1.1132
H 0.1978 -1.8565 4.8629
C 0.4939 -0.0968 1.4261
H 2.4308 -1.3973 3.8795
C 0.2813 -1.3642 3.9051
H 2.6070 -0.2699 1.6790

Rotational constants (GHz): 2.197, 0.302, 0.285

S[C@@H]1CC[C@H](Oc2ccccc2)C1, C11H14OS

27
S[C@@H]1CC[C@H](Oc2ccccc2)C1
S 3.1982 -0.5363 0.3869
C 0.5972 -1.5711 0.4117
C 0.9829 -1.2609 -1.9926
C 2.0472 -1.9129 0.0678
H -0.9864 -1.1446 -1.0415
C -0.7855 1.1803 0.0934
H -3.2044 3.2278 2.3173
C 0.0473 -0.8623 -0.8385
C -0.6523 2.5672 0.1841
H 2.4343 -2.7245 0.6813
C -1.5190 3.2967 0.9800
H 1.5208 -3.2965 -1.4802
H -3.4325 0.7691 2.1547
C -2.5299 2.6574 1.6960
H 2.9173 -2.3026 -1.9079
H 0.1342 3.0489 -0.3789
H -1.4062 4.3699 1.0422
C -2.6560 1.2804 1.6032
O 0.1115 0.5610 -0.7251
H 0.4949 -0.9665 1.3096
H 1.5189 -0.3676 -2.3092
H 0.0443 -2.5021 0.5611
C 1.9512 -2.2942 -1.4093
H 0.4338 -1.6383 -2.8522
C -1.7887 0.5311 0.8082
H 2.4300 0.4316 -0.1278
H -1.9031 -0.5409 0.7656

Rotational constants (GHz): 1.526, 0.387, 0.362

C#Cc1cc(Cc2nnc[nH]2)cc(B(O)O)c1CNc1ccns1, C15H14BN5O2S

38
C#Cc1cc(Cc2nnc[nH]2)cc(B(O)O)c1CNc1ccns1
N -2.0250 2.0680 -1.4775
C -2.7593 3.1640 -1.1411
N -1.4021 3.7626 -2.7148
N -2.4928 -0.3222 2.5269
C 0.3362 0.5708 -2.2184
N 1.1501 -1.5189 2.1364
O 2.1484 1.5789 1.7989
H 0.5978 2.2620 -3.5340
H -3.5133 3.1625 -0.3746
C -1.1894 2.4972 -2.4667
C -0.0563 -0.7524 -2.3302
C 0.3153 -1.6966 -1.3611
B 2.4535 0.4950 1.0274
H -0.9502 -5.1571 -1.7054
C 1.5486 0.0258 -0.1761
H -0.6669 1.1424 -4.0196
H 1.4732 1.9761 -1.0715
H -2.4773 -0.0301 4.5679
H -2.0326 1.1633 -1.0381
C 1.0936 -1.2989 -0.2707
O 3.6587 -0.1144 1.2212
H 4.1472 0.3012 1.9357
C -1.9050 -0.3441 3.7062
H -0.6847 -1.0675 -3.1529
H 0.0312 -0.8538 4.6541
N -2.4120 4.1897 -1.8682
C 1.3666 -2.2328 0.8824
H 0.7356 -3.1208 0.8041
C -0.1968 1.6190 -3.1584
C -0.5813 -4.1665 -1.6027
S -1.4121 -0.8432 1.3882
H 1.2766 1.9357 1.6255
C -0.1156 -1.1121 2.4977
C -0.1627 -3.0400 -1.4853
H 2.4099 -2.5464 0.8753
C 1.1566 0.9409 -1.1475
H 1.7002 -1.8546 2.9096
C -0.5641 -0.7828 3.7574

Rotational constants (GHz): 0.284, 0.181, 0.167